Computed conformers (isolated molecules, atoms numbered as in the SMILES, hydrogens last, from a machine-learned potential, ±0.1 kcal/mol)

**COC(=O)[C@H]1C[C@H](O)Oc2nnsc21**

conformer	shape	energy above the lowest (kcal/mol)
1	C1-O2-C3-O4 -1°; O2-C3-C5-C6 37°; C6-C7-O8-H22 -179°	0.00
2	C1-O2-C3-O4 -2°; O2-C3-C5-C6 170°; C6-C7-O8-H22 178°	1.62
3	C1-O2-C3-O4 2°; O2-C3-C5-C6 -40°; C6-C7-O8-H22 180°	1.74
4	C1-O2-C3-O4 -2°; O2-C3-C5-C6 171°; C6-C7-O8-H22 -61°	2.63

**c1ccc(CCC[C@H]2CCN[C@H]3CCC[C@H]23)cc1**

conformer	shape	energy above the lowest (kcal/mol)
1	C3-C4-C5-C6 -106°; C4-C5-C6-C7 63°; C5-C6-C7-C8 -177°; C6-C7-C8-C9 -65°; C7 on C8 equatorial; C13 on C12 equatorial; C15 on C16 equatorial	0.00
2	C3-C4-C5-C6 -73°; C4-C5-C6-C7 -59°; C5-C6-C7-C8 89°; C6-C7-C8-C9 68°; C7 on C8 equatorial; C13 on C12 equatorial; C15 on C16 equatorial	0.25
3	C3-C4-C5-C6 98°; C4-C5-C6-C7 -180°; C5-C6-C7-C8 -173°; C6-C7-C8-C9 163°; C7 on C8 equatorial; C13 on C12 equatorial; C15 on C16 equatorial	0.82
4	C3-C4-C5-C6 -88°; C4-C5-C6-C7 -179°; C5-C6-C7-C8 180°; C6-C7-C8-C9 -65°; C7 on C8 equatorial; C13 on C12 equatorial; C15 on C16 equatorial	1.11

**c1ccc(CCC[C@H]2CCN[C@@H]3CCC[C@@H]23)cc1**

conformer	shape	energy above the lowest (kcal/mol)
1	C3-C4-C5-C6 106°; C4-C5-C6-C7 -62°; C5-C6-C7-C8 173°; C6-C7-C8-C9 65°; C7 on C8 axial; C13 on C12 equatorial; C15 on C16 equatorial	0.00
2	C3-C4-C5-C6 -89°; C4-C5-C6-C7 179°; C5-C6-C7-C8 173°; C6-C7-C8-C9 59°; C7 on C8 axial; C13 on C12 equatorial; C15 on C16 equatorial	0.14
3	C3-C4-C5-C6 -107°; C4-C5-C6-C7 65°; C5-C6-C7-C8 -176°; C6-C7-C8-C9 -61°; C7 on C8 axial; C13 on C12 equatorial; C15 on C16 equatorial	2.68
4	C3-C4-C5-C6 109°; C4-C5-C6-C7 -64°; C5-C6-C7-C8 177°; C6-C7-C8-C9 -62°; C7 on C8 axial; C13 on C12 equatorial; C15 on C16 equatorial	3.18
5	C3-C4-C5-C6 4°; C4-C5-C6-C7 179°; C5-C6-C7-C8 178°; C6-C7-C8-C9 -64°; C7 on C8 axial; C13 on C12 equatorial; C15 on C16 equatorial	4.16

**O/N=C(\S)Cc1ccco1**

conformer	shape	energy above the lowest (kcal/mol)
1	H11-O1-N2-C3 179°; N2-C3-S4-H12 5°; N2-C3-C5-C6 129°; C3-C5-C6-C7 114°	0.00
2	H11-O1-N2-C3 -178°; N2-C3-S4-H12 174°; N2-C3-C5-C6 -130°; C3-C5-C6-C7 -115°	0.10
3	H11-O1-N2-C3 -179°; N2-C3-S4-H12 6°; N2-C3-C5-C6 114°; C3-C5-C6-C7 -17°	0.55